Computed bond dissociation enthalpy by substituent (gas phase, 298.15 K, ±0.5 kcal/mol)

substituent,molecule,product,bond dissociation enthalpy (kcal/mol)
methyl,Cc1ccc2cccc(O)c2c1,Cc1ccc2[c]ccc(O)c2c1 + [H],113.9
acetoxy,CC(=O)Oc1ccc2cccc(O)c2c1,CC(=O)Oc1ccc2[c]ccc(O)c2c1 + [H],114.1
ethyl,CCc1ccc2cccc(O)c2c1,CCc1ccc2[c]ccc(O)c2c1 + [H],113.9
hydroxy,Oc1ccc2cccc(O)c2c1,Oc1ccc2[c]ccc(O)c2c1 + [H],113.9
vinyl,C=Cc1ccc2cccc(O)c2c1,C=Cc1ccc2[c]ccc(O)c2c1 + [H],114.0
amino,Nc1ccc2cccc(O)c2c1,Nc1ccc2[c]ccc(O)c2c1 + [H],113.7
acetamido,CC(=O)Nc1ccc2cccc(O)c2c1,CC(=O)Nc1ccc2[c]ccc(O)c2c1 + [H],113.9
phenyl,Oc1cccc2ccc(-c3ccccc3)cc12,Oc1cc[c]c2ccc(-c3ccccc3)cc12 + [H],113.9
methoxy,COc1ccc2cccc(O)c2c1,COc1ccc2[c]ccc(O)c2c1 + [H],113.9
methylsulfonyl,CS(=O)(=O)c1ccc2cccc(O)c2c1,CS(=O)(=O)c1ccc2[c]ccc(O)c2c1 + [H],114.3
cyclopropyl,Oc1cccc2ccc(C3CC3)cc12,Oc1cc[c]c2ccc(C3CC3)cc12 + [H],113.6
formyl,O=Cc1ccc2cccc(O)c2c1,O=Cc1ccc2[c]ccc(O)c2c1 + [H],114.2
nitro,O=[N+]([O-])c1ccc2cccc(O)c2c1,O=[N+]([O-])c1ccc2[c]ccc(O)c2c1 + [H],114.4
chloro,Oc1cccc2ccc(Cl)cc12,Oc1cc[c]c2ccc(Cl)cc12 + [H],114.1
carbamoyl,NC(=O)c1ccc2cccc(O)c2c1,NC(=O)c1ccc2[c]ccc(O)c2c1 + [H],114.2
tert-butyl,CC(C)(C)c1ccc2cccc(O)c2c1,CC(C)(C)c1ccc2[c]ccc(O)c2c1 + [H],113.9
methoxycarbonyl,COC(=O)c1ccc2cccc(O)c2c1,COC(=O)c1ccc2[c]ccc(O)c2c1 + [H],114.1
aminomethyl,NCc1ccc2cccc(O)c2c1,NCc1ccc2[c]ccc(O)c2c1 + [H],113.9
mercapto,Oc1cccc2ccc(S)cc12,Oc1cc[c]c2ccc(S)cc12 + [H],114.0
bromo,Oc1cccc2ccc(Br)cc12,Oc1cc[c]c2ccc(Br)cc12 + [H],114.2